# Bond strengths (calculated, gas phase, 298.15 K, from a machine-learned potential, ±2 kJ/mol)

## CC(C)(C)C1CC(=O)OC1=O

bond: radicals formed, bond dissociation enthalpy (kJ/mol)
- C-H: [CH2]C(C)(C)C1CC(=O)OC1=O + hydrogen atom ([H]), 426
- C-H: CC(C)(C)C1[CH]C(=O)OC1=O + hydrogen atom ([H]), 393
- C-H: CC(C)(C)[C]1CC(=O)OC1=O + hydrogen atom ([H]), 379
- C-C: methyl radical ([CH3]) + C[C](C)C1CC(=O)OC1=O, 362
- C-C: tert-butyl radical (C[C](C)C) + O=C1[CH]CC(=O)O1, 339

## CBC1CC1

- C-B: [BH]C + [CH]1CC1, 483
- C-H: CBC1[CH]C1 + hydrogen atom ([H]), 455
- C-B: methyl radical ([CH3]) + [BH]C1CC1, 436
- B-H: C[B]C1CC1 + hydrogen atom ([H]), 436
- C-H: CB[C]1CC1 + hydrogen atom ([H]), 419
- C-H: [CH2]BC1CC1 + hydrogen atom ([H]), 400

## NC(=O)N1CCN(C(N)=O)CC1

- N-H: [NH]C(=O)N1CCN(C(N)=O)CC1 + hydrogen atom ([H]), 447
- C-N: amino radical ([NH2]) + NC(=O)N1CCN([C]=O)CC1, 398
- C-H: NC(=O)N1[CH]CN(C(N)=O)CC1 + hydrogen atom ([H]), 390
- C-N: N[C]=O + NC(=O)N1CC[N]CC1, 372